# Reaction enthalpies from bond strengths, computed (isolated molecules, 298.15 K, bond dissociation enthalpies in kcal/mol, ±0.6 kcal/mol)

Cc1cc(F)cc(S(C)(=O)=O)c1 + [H][H] → CS(=O)(=O)c1cccc(F)c1 + C
Broken: C-C in Cc1cc(F)cc(S(C)(=O)=O)c1 104.5, H-H in [H][H] 104.1
Formed: C-H in CS(=O)(=O)c1cccc(F)c1 113.5, C-H in C 104.7
ΔH = 208.6 - 218.2 = -9.6 kcal/mol

Cc1cc(S)cc(C(C)(C)C)c1 + N → NS + Cc1cccc(C(C)(C)C)c1
Broken: S-C in Cc1cc(S)cc(C(C)(C)C)c1 87.6, N-H in N 107.2
Formed: S-N in NS 66.6, C-H in Cc1cccc(C(C)(C)C)c1 112.2
ΔH = 194.8 - 178.8 = 16.0 kcal/mol

Cc1cc(S)cc(CO)c1 + OO → CO + OCc1cc(O)cc(S)c1
Broken: C-C in Cc1cc(S)cc(CO)c1 103.2, O-O in OO 50.1
Formed: C-O in CO 91.8, C-O in OCc1cc(O)cc(S)c1 111.7
ΔH = 153.3 - 203.5 = -50.2 kcal/mol

N#Cc1cc(C=O)cc(C(=O)O)c1 + Cl → N#Cc1cc(C=O)cc(C(=O)O)c1Cl + [H][H]
Broken: C-H in N#Cc1cc(C=O)cc(C(=O)O)c1 116.0, Cl-H in Cl 103.0
Formed: C-Cl in N#Cc1cc(C=O)cc(C(=O)O)c1Cl 92.4, H-H in [H][H] 104.1
ΔH = 219.0 - 196.5 = 22.5 kcal/mol

N#Cc1cc(F)cc(C(=O)O)c1 + ClCl → Cl + N#Cc1cc(F)cc(C(=O)O)c1Cl
Broken: H-C in N#Cc1cc(F)cc(C(=O)O)c1 116.7, Cl-Cl in ClCl 57.8
Formed: H-Cl in Cl 103.0, C-Cl in N#Cc1cc(F)cc(C(=O)O)c1Cl 92.5
ΔH = 174.5 - 195.5 = -21.0 kcal/mol